**Calculated isomers (isolated molecules, 298.15 K)**

**C9H7NO4 (±0.6 kcal/mol)**

isomer	relative enthalpy (kcal/mol)
O=CCC(=O)c1cccc([N+](=O)[O-])c1	69.7
O=C(O)CC(=O)C(=O)c1ccncc1	0.0
Cc1ccc(C(=O)C(=O)[N+](=O)[O-])cc1	73.5
O=[N+]([O-])c1ccc2cc(CO)oc2c1	69.0
O=C(O)c1cccc(/C=C/[N+](=O)[O-])c1	55.7
COC(=O)c1cc(C=O)nc(C=O)c1	8.3
O=C[C@H]1C(=O)NC(=O)[C@@H]1c1ccco1	0.1
O=C=C(CO)c1ccc([N+](=O)[O-])cc1	82.2

**C9H17BN4O3 (±0.3 kcal/mol)**

isomer	relative enthalpy (kcal/mol)
N[C@H]1CCCN([C@H](Oc2cnc[nH]2)B(O)O)C1	0.0
N[C@H]1CCCN([C@@H](Oc2cnc[nH]2)B(O)O)C1	3.2